Electron affinities of radicals, computed (isolated molecules, 298.15 K, ±0.02 eV):

radical	anion	electron affinity (eV)
[CH2]C(=O)Oc1cccc(CCCl)c1	[CH2-]C(=O)Oc1cccc(CCCl)c1	2.338
CCOC=CC1CC([N]c2ncsn2)CN1	CCOC=CC1CC([N-]c2ncsn2)CN1	2.342
C=CC=C(C(=C)C)C([O])=O	C=CC=C(C(=C)C)C(=O)[O-]	3.602
[O]C(=O)C1(CO)CCCNCC1	O=C([O-])C1(CO)CCCNCC1	3.623